Conformers, computed (isolated molecules, atoms numbered as in the SMILES, hydrogens last, ±0.1 kcal/mol)

**CC(C)[C@H](F)Cc1ccc([N+](=O)[O-])cc1**

| conformer | shape | relative energy (kcal/mol) |
| --- | --- | --- |
| 1 | C1-C2-C4-F5 -56°; C2-C4-C6-C7 51°; C4-C6-C7-C8 65°; C9-C10-N11-O12 -1° | 0.00 |
| 2 | C1-C2-C4-F5 -56°; C2-C4-C6-C7 -179°; C4-C6-C7-C8 95°; C9-C10-N11-O12 179° | 0.33 |
| 3 | C1-C2-C4-F5 -61°; C2-C4-C6-C7 -172°; C4-C6-C7-C8 -80°; C9-C10-N11-O12 0° | 0.41 |
| 4 | C1-C2-C4-F5 67°; C2-C4-C6-C7 -171°; C4-C6-C7-C8 -79°; C9-C10-N11-O12 -179° | 0.57 |
| 5 | C1-C2-C4-F5 -162°; C2-C4-C6-C7 -69°; C4-C6-C7-C8 -64°; C9-C10-N11-O12 0° | 1.65 |

**CC(C)[C@H](F)Cc1ccccc1**

| conformer | shape | relative energy (kcal/mol) |
| --- | --- | --- |
| 1 | C1-C2-C4-F5 61°; C2-C4-C6-C7 -64°; C4-C6-C7-C8 -73° | 0.00 |
| 2 | C1-C2-C4-F5 -174°; C2-C4-C6-C7 -175°; C4-C6-C7-C8 -79° | 0.61 |
| 3 | C1-C2-C4-F5 -162°; C2-C4-C6-C7 -68°; C4-C6-C7-C8 116° | 1.30 |
| 4 | C1-C2-C4-F5 180°; C2-C4-C6-C7 -87°; C4-C6-C7-C8 124° | 1.59 |
| 5 | C1-C2-C4-F5 45°; C2-C4-C6-C7 57°; C4-C6-C7-C8 -107° | 2.15 |

**CC(C)C[C@H](F)C(=O)O**

| conformer | shape | relative energy (kcal/mol) |
| --- | --- | --- |
| 1 | C1-C2-C4-C5 -60°; C2-C4-C5-F6 -59°; C4-C5-C7-O8 -62°; C5-C7-O9-H20 2° | 0.00 |
| 2 | C1-C2-C4-C5 -61°; C2-C4-C5-F6 -58°; C4-C5-C7-O8 -74°; C5-C7-O9-H20 -178° | 0.14 |
| 3 | C1-C2-C4-C5 -61°; C2-C4-C5-F6 74°; C4-C5-C7-O8 111°; C5-C7-O9-H20 179° | 0.54 |
| 4 | C1-C2-C4-C5 59°; C2-C4-C5-F6 180°; C4-C5-C7-O8 -94°; C5-C7-O9-H20 -178° | 0.58 |
| 5 | C1-C2-C4-C5 64°; C2-C4-C5-F6 -76°; C4-C5-C7-O8 -60°; C5-C7-O9-H20 1° | 0.79 |

**CC(C)C[C@H](F)CN**

| conformer | shape | relative energy (kcal/mol) |
| --- | --- | --- |
| 1 | C1-C2-C4-C5 -62°; C2-C4-C5-F6 -56°; C4-C5-C7-N8 -178°; C5-C7-N8-H21 -179° | 0.00 |
| 2 | C1-C2-C4-C5 -64°; C2-C4-C5-F6 -58°; C4-C5-C7-N8 178°; C5-C7-N8-H21 62° | 0.05 |
| 3 | C1-C2-C4-C5 -180°; C2-C4-C5-F6 -178°; C4-C5-C7-N8 180°; C5-C7-N8-H21 -179° | 0.59 |
| 4 | C1-C2-C4-C5 -62°; C2-C4-C5-F6 -58°; C4-C5-C7-N8 61°; C5-C7-N8-H21 54° | 0.63 |
| 5 | C1-C2-C4-C5 -64°; C2-C4-C5-F6 -58°; C4-C5-C7-N8 57°; C5-C7-N8-H21 -179° | 0.66 |